Conformers (calculated, isolated molecules, atoms numbered as in the SMILES, hydrogens last, ±0.004 eV)

CC(=O)C/C(O)=C\Cl

conformer,shape,relative energy (eV)
1,C1-C2-C4-C5 -145°; C2-C4-C5-O6 -52°; C4-C5-O6-H14 31°; hydrogen bond O6-H···O3 1.86 Å,0.000
2,C1-C2-C4-C5 -40°; C2-C4-C5-O6 -69°; C4-C5-O6-H14 180°,0.123
3,C1-C2-C4-C5 171°; C2-C4-C5-O6 -81°; C4-C5-O6-H14 171°,0.143
4,C1-C2-C4-C5 19°; C2-C4-C5-O6 -92°; C4-C5-O6-H14 179°,0.153
5,C1-C2-C4-C5 -86°; C2-C4-C5-O6 72°; C4-C5-O6-H14 -178°,0.182

N#CC[C@H](CO)c1ccco1

conformer,shape,relative energy (eV)
1,C2-C3-C4-C5 -172°; C3-C4-C5-O6 -53°; C4-C5-O6-H17 -61°; C3-C4-C7-C8 -106°,0.000
2,C2-C3-C4-C5 -64°; C3-C4-C5-O6 -55°; C4-C5-O6-H17 -60°; C3-C4-C7-C8 -114°,0.001
3,C2-C3-C4-C5 -175°; C3-C4-C5-O6 -59°; C4-C5-O6-H17 -63°; C3-C4-C7-C8 18°,0.009
4,C2-C3-C4-C5 59°; C3-C4-C5-O6 56°; C4-C5-O6-H17 -173°; C3-C4-C7-C8 74°,0.015
5,C2-C3-C4-C5 -174°; C3-C4-C5-O6 60°; C4-C5-O6-H17 -179°; C3-C4-C7-C8 -115°,0.021

CC(C)NN/C(=N/O)OC(=O)c1nsnc1N

conformer,shape,relative energy (eV)
1,C1-C2-N4-N5 -73°; C2-N4-N5-C6 -90°; N4-N5-C6-N7 10°; C6-N7-O8-H27 -174°; N5-C6-O9-C10 -106°; hydrogen bond N17-H···O11 2.13 Å,0.000
2,C1-C2-N4-N5 -68°; C2-N4-N5-C6 -106°; N4-N5-C6-N7 11°; C6-N7-O8-H27 -174°; N5-C6-O9-C10 -104°; hydrogen bond N17-H···O11 2.12 Å,0.057
3,C1-C2-N4-N5 56°; C2-N4-N5-C6 -106°; N4-N5-C6-N7 12°; C6-N7-O8-H27 179°; N5-C6-O9-C10 115°; hydrogen bond N17-H···O11 2.12 Å,0.065
4,C1-C2-N4-N5 167°; C2-N4-N5-C6 -87°; N4-N5-C6-N7 9°; C6-N7-O8-H27 -175°; N5-C6-O9-C10 -132°; hydrogen bond N17-H···O11 2.15 Å,0.077

CSc1nc(C(=O)OC#N)c(SC)c(C(C)(C)CCl)c1F

conformer,shape,relative energy (eV)
1,C1-S2-C3-N4 0°; N4-C5-C6-O7 -89°; C5-C6-O8-C9 180°; C5-C11-S12-C13 -89°; C11-C14-C15-C16 0°,0.000
2,C1-S2-C3-N4 0°; N4-C5-C6-O7 -84°; C5-C6-O8-C9 11°; C5-C11-S12-C13 -88°; C11-C14-C15-C16 0°,0.018
3,C1-S2-C3-N4 0°; N4-C5-C6-O7 77°; C5-C6-O8-C9 -179°; C5-C11-S12-C13 -96°; C11-C14-C15-C16 -118°,0.071
4,C1-S2-C3-N4 0°; N4-C5-C6-O7 87°; C5-C6-O8-C9 180°; C5-C11-S12-C13 81°; C11-C14-C15-C16 61°,0.081

C=CC[C@H]1C(=O)N[C@@H]1NC(C)=O

conformer,shape,relative energy (eV)
1,C1-C2-C3-C4 5°; C2-C3-C4-C5 -174°; N7-C8-N9-C10 85°; C8-N9-C10-C11 -177°,0.000
2,C1-C2-C3-C4 -111°; C2-C3-C4-C5 -45°; N7-C8-N9-C10 174°; C8-N9-C10-C11 174°,0.001
3,C1-C2-C3-C4 120°; C2-C3-C4-C5 73°; N7-C8-N9-C10 178°; C8-N9-C10-C11 174°,0.031
4,C1-C2-C3-C4 94°; C2-C3-C4-C5 -57°; N7-C8-N9-C10 174°; C8-N9-C10-C11 174°,0.042
5,C1-C2-C3-C4 -13°; C2-C3-C4-C5 80°; N7-C8-N9-C10 176°; C8-N9-C10-C11 176°,0.066

CC(=O)C[P@H]CS

conformer,shape,relative energy (eV)
1,C1-C2-C4-P5 93°; C2-C4-P5-C6 57°; C4-P5-C6-S7 -166°; P5-C6-S7-H16 -54°,0.000
2,C1-C2-C4-P5 -146°; C2-C4-P5-C6 40°; C4-P5-C6-S7 60°; P5-C6-S7-H16 51°,0.022
3,C1-C2-C4-P5 -74°; C2-C4-P5-C6 -88°; C4-P5-C6-S7 80°; P5-C6-S7-H16 -70°,0.053
4,C1-C2-C4-P5 -89°; C2-C4-P5-C6 -76°; C4-P5-C6-S7 -167°; P5-C6-S7-H16 62°,0.059
5,C1-C2-C4-P5 80°; C2-C4-P5-C6 175°; C4-P5-C6-S7 74°; P5-C6-S7-H16 55°,0.063